Calculated geometry (isolated molecules, Å, at the energy minimum):

C#CCCC(=O)CC#N, C7H7NO:

16
C7H7NO
O 1.294 0.098 -1.861
H 1.575 2.545 -1.336
N -0.289 3.283 1.111
C -2.087 -2.731 1.285
C -0.089 -0.117 0.077
H -1.004 0.477 0.138
C -0.388 -1.538 -0.385
C 1.368 1.977 -0.432
C 0.454 2.717 0.432
H 0.326 -0.107 1.088
H -0.802 -1.514 -1.392
C 0.871 0.587 -0.843
H -2.765 -3.201 1.953
C -1.318 -2.207 0.520
H 0.540 -2.107 -0.449
H 2.315 1.838 0.094

Rotational constants (GHz): 2.550, 0.885, 0.671

C#CCCC(=O)CO, C6H8O2:

16
C6H8O2
H 0.929 -3.244 -0.564
H -2.040 0.270 -0.212
C 0.073 0.339 0.183
C 1.572 -1.750 0.418
C 0.342 -1.098 -0.174
O -0.380 -1.740 -0.907
C -1.607 3.423 0.186
H -0.009 0.415 1.269
H -1.084 0.793 -1.573
H 2.449 -1.172 0.109
H 1.508 -1.680 1.509
C -1.427 2.274 -0.128
O 1.687 -3.082 0.013
C -1.182 0.881 -0.492
H 0.947 0.934 -0.092
H -1.778 4.436 0.455

Rotational constants (GHz): 8.066, 0.801, 0.738